Calculated conformers (gas phase, atoms numbered as in the SMILES, hydrogens last, machine-learned potential, ±0.4 kJ/mol)

C=C[C@H]1C[C@]2(Cl)CCN(CC)C[C@H]2[C@@H](C)[C@H]1S(=O)(=O)[C@H]1CN1:

conformer,shape,ΔE (kJ/mol)
1,C1-C2-C3-C4 121°; C8-N9-C10-C11 -67°; C14-C16-S17-O18 180°; C16-S17-C20-C21 -168°; C2 on C3 axial; Cl6 on C5 axial; C7 on C5 equatorial; C12 on C13 equatorial; C15 on C14 axial; S17 on C16 equatorial; C4 on C5 equatorial; Cl6 on C5 axial; C10 on N9 equatorial; C14 on C13 equatorial; hydrogen bond N22-H···O19 2.27 Å,0.0
2,C1-C2-C3-C4 94°; C8-N9-C10-C11 71°; C14-C16-S17-O18 79°; C16-S17-C20-C21 -153°; C2 on C3 axial; Cl6 on C5 axial; C7 on C5 equatorial; C12 on C13 equatorial; C15 on C14 axial; S17 on C16 equatorial; C4 on C5 equatorial; Cl6 on C5 axial; C10 on N9 axial; C14 on C13 equatorial,7.5
3,C1-C2-C3-C4 99°; C8-N9-C10-C11 64°; C14-C16-S17-O18 -60°; C16-S17-C20-C21 73°; C2 on C3 axial; Cl6 on C5 axial; C7 on C5 equatorial; C12 on C13 equatorial; C15 on C14 axial; S17 on C16 equatorial; C4 on C5 equatorial; Cl6 on C5 axial; C10 on N9 equatorial; C14 on C13 equatorial,8.5
4,C1-C2-C3-C4 110°; C8-N9-C10-C11 170°; C14-C16-S17-O18 -169°; C16-S17-C20-C21 -146°; C2 on C3 axial; Cl6 on C5 axial; C7 on C5 equatorial; C12 on C13 equatorial; C15 on C14 axial; S17 on C16 equatorial; C4 on C5 equatorial; Cl6 on C5 axial; C10 on N9 axial; C14 on C13 equatorial,15.6
5,C1-C2-C3-C4 98°; C8-N9-C10-C11 70°; C14-C16-S17-O18 72°; C16-S17-C20-C21 73°; C2 on C3 axial; Cl6 on C5 axial; C7 on C5 equatorial; C12 on C13 equatorial; C15 on C14 axial; S17 on C16 equatorial; C4 on C5 equatorial; Cl6 on C5 axial; C10 on N9 axial; C14 on C13 equatorial,16.6

C=C[C@H]1C[C@]2(O)S[C@@H](C=O)N[C@@]2(C(F)(F)S)C1:

conformer,shape,ΔE (kJ/mol)
1,C1-C2-C3-C4 121°; C4-C5-O6-H24 -132°; S7-C8-C9-O10 109°; N11-C12-C13-F14 166°; C12-C13-S16-H28 161°,0.0
2,C1-C2-C3-C4 121°; C4-C5-O6-H24 -112°; S7-C8-C9-O10 113°; N11-C12-C13-F14 179°; C12-C13-S16-H28 -43°; hydrogen bond N11-H···O10 2.18 Å,0.3
3,C1-C2-C3-C4 -134°; C4-C5-O6-H24 -124°; S7-C8-C9-O10 110°; N11-C12-C13-F14 167°; C12-C13-S16-H28 160°,8.5
4,C1-C2-C3-C4 120°; C4-C5-O6-H24 -93°; S7-C8-C9-O10 121°; N11-C12-C13-F14 -166°; C12-C13-S16-H28 80°; hydrogen bond N11-H···O10 2.16 Å,17.8

C=C[C@H]1C[C@@]2(OC)[C@H](CCN1)CC[C@H](C#N)[C@@H]2NC(C)=O:

conformer,shape,ΔE (kJ/mol)
1,C1-C2-C3-C4 -127°; C4-C5-O6-C7 70°; C14-C17-N18-C19 132°; C17-N18-C19-C20 174°; C4 on C5 equatorial; O6 on C5 axial; C9 on C8 equatorial; C15 on C14 axial; N18 on C17 equatorial,0.0
2,C1-C2-C3-C4 -129°; C4-C5-O6-C7 72°; C14-C17-N18-C19 91°; C17-N18-C19-C20 -176°; C4 on C5 equatorial; O6 on C5 axial; C9 on C8 equatorial; C15 on C14 axial; N18 on C17 equatorial,2.7
3,C1-C2-C3-C4 115°; C4-C5-O6-C7 -20°; C14-C17-N18-C19 119°; C17-N18-C19-C20 -174°; C4 on C5 equatorial; O6 on C5 axial; C9 on C8 equatorial; C15 on C14 axial; N18 on C17 equatorial,19.1
4,C1-C2-C3-C4 -146°; C4-C5-O6-C7 -55°; C14-C17-N18-C19 114°; C17-N18-C19-C20 -176°; C4 on C5 equatorial; O6 on C5 axial; C9 on C8 equatorial; C15 on C14 axial; N18 on C17 equatorial,25.4

C=C[C@H]1C[C@]2(P(C)C)C[C@@H](C(F)F)N[C@@H]2S1:

conformer,shape,ΔE (kJ/mol)
1,C1-C2-C3-C4 -112°; C4-C5-P6-C7 -54°; C9-C10-C11-F12 179°,0.0
2,C1-C2-C3-C4 7°; C4-C5-P6-C7 -53°; C9-C10-C11-F12 -64°,0.5
3,C1-C2-C3-C4 126°; C4-C5-P6-C7 46°; C9-C10-C11-F12 59°,1.8
4,C1-C2-C3-C4 126°; C4-C5-P6-C7 66°; C9-C10-C11-F12 -58°,2.5
5,C1-C2-C3-C4 -114°; C4-C5-P6-C7 -175°; C9-C10-C11-F12 174°,3.6